Relaxed molecules, calculated positions (Å). Atoms in the order of the SMILES, hydrogens last

**CN(C)C/C=C/N[N+](=O)[O-]**

C5=C6 E: C4 and N7 on opposite sides

C1: at (-2.809, -0.564, 1.178)
N2: at (-1.600, 0.156, 0.821)
C3: at (-0.655, 0.120, 1.923)
C4: at (-1.019, -0.413, -0.386)
C5: at (0.075, 0.446, -0.932)
C6: at (1.295, -0.020, -1.190)
N7: at (2.287, 0.763, -1.795)
N8: at (3.615, 0.455, -1.610)
O9: at (4.399, 1.348, -1.884)
O10: at (3.889, -0.671, -1.239)
H11: at (-3.257, -0.109, 2.061)
H12: at (-3.527, -0.508, 0.362)
H13: at (-2.615, -1.625, 1.400)
H14: at (-0.358, -0.910, 2.177)
H15: at (0.241, 0.679, 1.666)
H16: at (-1.107, 0.574, 2.802)
H17: at (-0.637, -1.434, -0.212)
H18: at (-1.818, -0.490, -1.126)
H19: at (-0.174, 1.482, -1.130)
H20: at (1.599, -1.038, -1.001)
H21: at (2.175, 1.760, -1.889)

**CO[C@@H](Cl)CCl**

C3 [C@@H]: H10, Cl4, C5 clockwise seen from O2

C1: at (0.689, 1.758, -0.100)
O2: at (0.735, 0.346, -0.245)
C3: at (-0.456, -0.272, 0.000)
Cl4: at (-1.644, 0.006, -1.357)
C5: at (-0.244, -1.762, 0.086)
Cl6: at (0.677, -2.161, 1.556)
H7: at (1.703, 2.115, -0.238)
H8: at (0.336, 2.027, 0.897)
H9: at (0.034, 2.198, -0.852)
H10: at (-0.957, 0.123, 0.886)
H11: at (-1.195, -2.277, 0.142)
H12: at (0.323, -2.102, -0.774)